# Conformers (computed, gas phase, atoms numbered as in the SMILES, hydrogens last, machine-learned potential, ±0.1 kcal/mol)

## CC(=O)NC1=C[C@H]1c1ccccc1

conformer: shape, energy above the lowest (kcal/mol)
- 1: C1-C2-N4-C5 -1°; C2-N4-C5-C6 -177°; C6-C7-C8-C9 -154°, 0.00
- 2: C1-C2-N4-C5 -176°; C2-N4-C5-C6 1°; C6-C7-C8-C9 29°, 1.27
- 3: C1-C2-N4-C5 -1°; C2-N4-C5-C6 -1°; C6-C7-C8-C9 118°, 3.16

## CC(=O)N[C@H]1C=C1C#N

- 1: C1-C2-N4-C5 175°; C2-N4-C5-C6 158°, 0.00
- 2: C1-C2-N4-C5 176°; C2-N4-C5-C6 105°, 0.27
- 3: C1-C2-N4-C5 5°; C2-N4-C5-C6 -146°, 1.84
- 4: C1-C2-N4-C5 -5°; C2-N4-C5-C6 -158°, 1.85
- 5: C1-C2-N4-C5 -4°; C2-N4-C5-C6 91°, 2.59

## CC(=O)N[C@H]1C=C1CC(=O)O

- 1: C1-C2-N4-C5 -179°; C2-N4-C5-C6 -121°; C6-C7-C8-C9 -128°; C7-C8-C9-O10 117°; C8-C9-O11-H20 -3°; hydrogen bond O11-H···O3 1.72 Å, 0.00
- 2: C1-C2-N4-C5 177°; C2-N4-C5-C6 -84°; C6-C7-C8-C9 50°; C7-C8-C9-O10 -112°; C8-C9-O11-H20 -1°; hydrogen bond O11-H···O3 1.73 Å, 2.42
- 3: C1-C2-N4-C5 177°; C2-N4-C5-C6 102°; C6-C7-C8-C9 121°; C7-C8-C9-O10 3°; C8-C9-O11-H20 -180°; hydrogen bond N4-H···O10 2.19 Å, 3.68
- 4: C1-C2-N4-C5 -179°; C2-N4-C5-C6 -108°; C6-C7-C8-C9 1°; C7-C8-C9-O10 2°; C8-C9-O11-H20 -179°, 4.15

## CC(=O)N[C@H]1C=C1OC(C)=O

- 1: C1-C2-N4-C5 174°; C2-N4-C5-C6 98°; C6-C7-O8-C9 148°; C7-O8-C9-C10 175°; hydrogen bond N4-H···O11 2.25 Å, 0.00
- 2: C1-C2-N4-C5 177°; C2-N4-C5-C6 94°; C6-C7-O8-C9 149°; C7-O8-C9-C10 175°; hydrogen bond N4-H···O11 2.27 Å, 0.01
- 3: C1-C2-N4-C5 173°; C2-N4-C5-C6 100°; C6-C7-O8-C9 147°; C7-O8-C9-C10 174°; hydrogen bond N4-H···O11 2.25 Å, 0.02
- 4: C1-C2-N4-C5 178°; C2-N4-C5-C6 -161°; C6-C7-O8-C9 -163°; C7-O8-C9-C10 14°, 3.59

## CC(=O)N[C@H]1C=C1[SiH3]

- 1: C1-C2-N4-C5 -179°; C2-N4-C5-C6 -168°, 0.00
- 2: C1-C2-N4-C5 -179°; C2-N4-C5-C6 -179°, 0.06
- 3: C1-C2-N4-C5 -3°; C2-N4-C5-C6 -152°, 1.21
- 4: C1-C2-N4-C5 -9°; C2-N4-C5-C6 73°, 1.76
- 5: C1-C2-N4-C5 3°; C2-N4-C5-C6 94°, 1.91

## CC(=O)N[C@H]1C=C1c1ccc(C#N)cc1

- 1: C1-C2-N4-C5 -177°; C2-N4-C5-C6 -148°; C6-C7-C8-C9 -1°, 0.00
- 2: C1-C2-N4-C5 -174°; C2-N4-C5-C6 -149°; C6-C7-C8-C9 -2°, 0.01
- 3: C1-C2-N4-C5 8°; C2-N4-C5-C6 98°; C6-C7-C8-C9 -180°, 4.07
- 4: C1-C2-N4-C5 -8°; C2-N4-C5-C6 -176°; C6-C7-C8-C9 -9°, 4.19